Acidities, computed (isolated molecules, 298.15 K, ±0.6 kcal/mol)

NCCOC(=S)Cc1ccc(C(F)(F)F)cc1

ion formed	atom	deprotonation enthalpy (kcal/mol)
[NH-]CCOC(=S)Cc1ccc(C(F)(F)F)cc1	N	379.2

O=C(O)CC(=S)OCc1ccc(Cl)cc1

ion formed	atom	deprotonation enthalpy (kcal/mol)
O=C(O)[CH-]C(=S)OCc1ccc(Cl)cc1	C	328.7
O=C([O-])CC(=S)OCc1ccc(Cl)cc1	O	329.6

O=C(O)CCC(=S)OCC1CC1

ion formed	atom	deprotonation enthalpy (kcal/mol)
O=C([O-])CCC(=S)OCC1CC1	O	338.0
O=C(O)[CH-]CC(=S)OCC1CC1	C	360.5

O=C(O)COC(=S)CS

ion formed	atom	deprotonation enthalpy (kcal/mol)
O=C(O)COC(=S)C[S-]	S	326.4
O=C([O-])COC(=S)CS	O	327.5
O=C(O)[CH-]OC(=S)CS	C	350.9